## Computed bonds broken and formed (gas phase, 298.15 K, bond dissociation enthalpies in kcal/mol, machine-learned potential, ±0.5 kcal/mol)

CCN=CCBr + S -> CCN=CCS + Br: ΔH -1.2 kcal/mol
  broken: C-Br in CCN=CCBr 59.1, S-H in S 90.9
  formed: C-S in CCN=CCS 64.0, Br-H in Br 87.2

CC(C)(C)C1C=COC1 + Br -> CC(C)(C)Br + C1=COCC1: ΔH 2.9 kcal/mol
  broken: C-C in CC(C)(C)C1C=COC1 69.1, Br-H in Br 87.2
  formed: C-Br in CC(C)(C)Br 71.1, C-H in C1=COCC1 82.3